Proton affinities (calculated, isolated molecules, 298.15 K, machine-learned potential, ±0.5 kcal/mol)

**C=CCS(=O)(=O)NCS(C)(=O)=O**

ion formed,atom,proton affinity (kcal/mol)
C=CCS(=O)(=[OH+])NCS(C)(=O)=O,O,201.3
C=CCS(=O)(=O)NCS(C)(=O)=[OH+],O,199.6

**Cc1ccc(COP(=O)(O)OP(=O)(O)O)cc1**

ion formed,atom,proton affinity (kcal/mol)
Cc1ccc(COP(=O)(O)OP(O)(O)=[OH+])cc1,O,214.7
Cc1ccc(COP(O)(=[OH+])OP(=O)(O)O)cc1,O,213.5
Cc1ccc(COP(=O)(O)[OH+]P(=O)(O)O)cc1,O,177.1

**CC(C)C(C)(C)CS**

ion formed,atom,proton affinity (kcal/mol)
CC(C)C(C)(C)C[SH2+],S,194.7

**CN(C)c1ncccc1C(=O)O**

ion formed,atom,proton affinity (kcal/mol)
C[NH+](C)c1ncccc1C(=O)O,N,230.4
CN(C)c1[nH+]cccc1C(=O)O,N,225.9

**O=S(=O)(NCCO)c1cccc(Br)c1**

ion formed,atom,proton affinity (kcal/mol)
O=S(=[OH+])(NCCO)c1cccc(Br)c1,O,205.4

**Fc1cccc(C=CCS)c1**

ion formed,atom,proton affinity (kcal/mol)
Fc1cccc(C=CC[SH2+])c1,S,190.5

**OC(CC(F)F)C(O)C1CC1**

ion formed,atom,proton affinity (kcal/mol)
OC(CC(F)F)C([OH2+])C1CC1,O,199.0
OC(C([OH2+])CC(F)F)C1CC1,O,197.1

**COC(N)C(=O)NCC(=O)O**

ion formed,atom,proton affinity (kcal/mol)
COC(N)C(=[OH+])NCC(=O)O,O,220.8
COC([NH3+])C(=O)NCC(=O)O,N,220.4
C[OH+]C(N)C(=O)NCC(=O)O,O,209.6